## Bond dissociation enthalpies, calculated (isolated molecules, 298.15 K, some bonds left out, machine-learned potential, ±2 kJ/mol)

### Nc1cc(C(=O)O)on1

bond	radicals formed	bond dissociation enthalpy (kJ/mol)
C-H	Nc1[c]c(C(=O)O)on1 + [H] (hydrogen atom)	511
O-H	Nc1cc(C([O])=O)on1 + [H] (hydrogen atom)	466
C-N	[NH2] (amino radical) + O=C(O)c1c[c]no1	465
C-O	Nc1cc([C]=O)on1 + [OH] (hydroxyl radical)	459
C-C	Nc1c[c]on1 + O=[C]O	453
N-H	[NH]c1cc(C(=O)O)on1 + [H] (hydrogen atom)	401

### C#CC1CCN(C(C)(C)C)CC1

bond	radicals formed	bond dissociation enthalpy (kJ/mol)
C-H	[C]#CC1CCN(C(C)(C)C)CC1 + [H] (hydrogen atom)	557
C-C	[C]#C + CC(C)(C)N1CC[CH]CC1	522
C-H	C#CC1CCN(C([CH2])(C)C)CC1 + [H] (hydrogen atom)	426
C-H	C#CC1[CH]CN(C(C)(C)C)CC1 + [H] (hydrogen atom)	425
C-H	C#C[C]1CCN(C(C)(C)C)CC1 + [H] (hydrogen atom)	366
C-C	C#CC1CCN([C](C)C)CC1 + [CH3] (methyl radical)	339
C-N	C#CC1CC[N]CC1 + C[C](C)C (tert-butyl radical)	318

### CS(=O)C=C(O)C[SiH3]

bond	radicals formed	bond dissociation enthalpy (kJ/mol)
C-H	CS(=O)[C]=C(O)C[SiH3] + [H] (hydrogen atom)	476
C-O	CS(=O)C=[C]C[SiH3] + [OH] (hydroxyl radical)	472
C-H	[CH2]S(=O)C=C(O)C[SiH3] + [H] (hydrogen atom)	430
C-C	CS(=O)C=[C]O + [CH2][SiH3]	410
Si-H	CS(=O)C=C(O)C[SiH2] + [H] (hydrogen atom)	387
O-H	CS(=O)C=C([O])C[SiH3] + [H] (hydrogen atom)	377
C-H	CS(=O)C=C(O)[CH][SiH3] + [H] (hydrogen atom)	369
C-Si	[CH2]C(O)=CS(C)=O + [SiH3]	320
C-S	C[S]=O + [CH]=C(O)C[SiH3]	308
C-S	[CH3] (methyl radical) + O=[S]C=C(O)C[SiH3]	209

### O=C=NCc1ccc([N+](=O)[O-])cc1

bond	radicals formed	bond dissociation enthalpy (kJ/mol)
C-H	O=C=NCc1c[c]c([N+](=O)[O-])cc1 + [H] (hydrogen atom)	484
C-H	O=C=NCc1[c]cc([N+](=O)[O-])cc1 + [H] (hydrogen atom)	474
C-C	[CH2]N=C=O + O=[N+]([O-])c1cc[c]cc1	400
C-H	O=C=N[CH]c1ccc([N+](=O)[O-])cc1 + [H] (hydrogen atom)	336
C-N	[N]=C=O + [CH2]c1ccc([N+](=O)[O-])cc1	321
C-N	O=C=NCc1cc[c]cc1 + O=[N+][O-]	305